Geometry and vibrations of CO[P@@](=O)(O)OCOc1ccccc1, C8H11O5P, computed (isolated molecules, Å, at the energy minimum)

Frequencies (harmonic, cm-1): 24, 37, 50, 76, 80, 115, 152, 175, 228, 262, 282, 325, 358, 419, 422, 448, 484, 512, 533, 552, 616, 655, 703, 768, 794, 796, 839, 882, 911, 935, 981, 1000, 1016, 1035, 1047, 1062, 1103, 1108, 1127, 1171, 1184, 1193, 1197, 1222, 1263, 1318, 1324, 1349, 1360, 1455, 1488, 1493, 1511, 1518, 1522, 1536, 1641, 1652, 3059, 3087, 3143, 3166, 3176, 3186, 3194, 3205, 3213, 3223, 3844
Zero-point energy: 507.2 kJ/mol
Entropy at 298.15 K (vibrations below 60 cm^-1 counted as 60): 500.3 J/(mol K)
Rotational constants (GHz): 1.528, 0.317, 0.302

25
CO[P@@](=O)(O)OCOc1ccccc1 C8H11O5P
C 1.686 -0.670 0.474
O -0.654 -0.191 3.311
O 1.040 -0.997 -0.715
H 0.960 1.680 -0.203
H 0.383 3.374 -1.886
O -1.604 -0.889 1.163
C 0.714 0.032 -1.570
H 0.358 -1.409 -3.103
C 0.352 -0.357 -2.857
P -0.303 -1.050 2.054
H -0.274 0.300 -4.791
H -1.682 -1.613 0.535
H -0.251 2.706 -4.181
O 0.110 -2.434 2.239
C -1.646 -0.698 4.216
H 2.087 -1.600 0.862
H -1.690 0.004 5.040
H -2.612 -0.750 3.719
C 0.020 1.956 -3.452
C 0.379 2.330 -2.165
H 2.459 0.079 0.313
C 0.004 0.606 -3.793
C 0.722 1.375 -1.210
H -1.355 -1.683 4.575
O 0.796 -0.101 1.426